**Bond dissociation enthalpies, calculated (gas phase, 298.15 K, ±0.4 kcal/mol)**

**CC(C)(S)CC(=O)O**

| bond | radicals formed | bond dissociation enthalpy (kcal/mol) |
| --- | --- | --- |
| C-C | [CH3] + C[C](S)CC(=O)O | 84.3 |
| C-S | C[C](C)CC(=O)O + [SH] | 72.6 |
| C-C | C[C](C)S + [CH2]C(=O)O | 79.4 |
| C-C | [CH2]C(C)(C)S + O=[C]O | 91.6 |
| C-O | CC(C)(S)C[C]=O + [OH] | 109.5 |
| C-H | [CH2]C(C)(S)CC(=O)O + [H] | 100.8 |
| S-H | CC(C)([S])CC(=O)O + [H] | 88.3 |
| C-H | CC(C)(S)[CH]C(=O)O + [H] | 93.6 |
| O-H | CC(C)(S)CC([O])=O + [H] | 110.4 |

**CC(C)(S)CCN**

| bond | radicals formed | bond dissociation enthalpy (kcal/mol) |
| --- | --- | --- |
| C-C | [CH3] + C[C](S)CCN | 82.0 |
| C-S | C[C](C)CCN + [SH] | 72.3 |
| C-C | C[C](C)S + [CH2]CN | 82.2 |
| C-C | [CH2]C(C)(C)S + [CH2]N | 80.0 |
| C-N | [CH2]CC(C)(C)S + [NH2] | 84.5 |
| C-H | [CH2]C(C)(S)CCN + [H] | 100.8 |
| S-H | CC(C)([S])CCN + [H] | 85.6 |
| C-H | CC(C)(S)[CH]CN + [H] | 97.0 |
| C-H | CC(C)(S)C[CH]N + [H] | 90.2 |
| N-H | CC(C)(S)CC[NH] + [H] | 99.1 |

**CC(C)(S)CCO**

| bond | radicals formed | bond dissociation enthalpy (kcal/mol) |
| --- | --- | --- |
| C-C | [CH3] + C[C](S)CCO | 82.4 |
| C-S | C[C](C)CCO + [SH] | 73.5 |
| C-C | C[C](C)S + [CH2]CO | 83.3 |
| C-C | [CH2]C(C)(C)S + [CH2]O | 85.5 |
| C-O | [CH2]CC(C)(C)S + [OH] | 94.2 |
| C-H | [CH2]C(C)(S)CCO + [H] | 101.7 |
| S-H | CC(C)([S])CCO + [H] | 88.3 |
| C-H | CC(C)(S)[CH]CO + [H] | 98.7 |
| C-H | CC(C)(S)C[CH]O + [H] | 93.5 |
| O-H | CC(C)(S)CC[O] + [H] | 105.3 |

**CC(C)(S)CCl**

| bond | radicals formed | bond dissociation enthalpy (kcal/mol) |
| --- | --- | --- |
| C-C | [CH3] + C[C](S)CCl | 82.7 |
| C-S | C[C](C)CCl + [SH] | 71.1 |
| C-C | C[C](C)S + [CH2]Cl | 82.8 |
| C-Cl | [CH2]C(C)(C)S + [Cl] | 84.3 |
| C-H | [CH2]C(C)(S)CCl + [H] | 102.5 |
| S-H | CC(C)([S])CCl + [H] | 88.1 |
| C-H | CC(C)(S)[CH]Cl + [H] | 98.1 |

**CC(C)(S)CN**

| bond | radicals formed | bond dissociation enthalpy (kcal/mol) |
| --- | --- | --- |
| C-C | [CH3] + C[C](S)CN | 82.7 |
| C-S | C[C](C)CN + [SH] | 74.5 |
| C-C | C[C](C)S + [CH2]N | 77.0 |
| C-N | [CH2]C(C)(C)S + [NH2] | 85.7 |
| C-H | [CH2]C(C)(S)CN + [H] | 100.7 |
| S-H | CC(C)([S])CN + [H] | 88.0 |
| C-H | CC(C)(S)[CH]N + [H] | 91.6 |
| N-H | CC(C)(S)C[NH] + [H] | 99.5 |

**CC(C)(S)CO**

| bond | radicals formed | bond dissociation enthalpy (kcal/mol) |
| --- | --- | --- |
| C-C | [CH3] + C[C](S)CO | 85.6 |
| C-S | C[C](C)CO + [SH] | 75.4 |
| C-C | C[C](C)S + [CH2]O | 82.4 |
| C-O | [CH2]C(C)(C)S + [OH] | 95.3 |
| C-H | [CH2]C(C)(S)CO + [H] | 101.4 |
| S-H | CC(C)([S])CO + [H] | 88.0 |
| C-H | CC(C)(S)[CH]O + [H] | 94.9 |
| O-H | CC(C)(S)C[O] + [H] | 106.1 |